# Geometry, calculated (isolated molecules, Å, at the energy minimum)

## O[C@H](c1cncc2ncc3ccccc3c12)[C@H]1CCS1, C16H14N2OS

Rotational constants (GHz): 0.568, 0.221, 0.165

34
O[C@H](c1cncc2ncc3ccccc3c12)[C@H]1CCS1
C 3.18 1.98 2.22
H -1.03 0.91 0.22
H -5.07 0.89 -2.33
C 0.66 -3.49 -0.00
C 0.85 -1.07 0.32
H 1.07 -4.47 0.20
H -3.98 1.96 -3.24
S -2.96 -0.25 -2.77
C 1.46 1.39 0.62
C 1.61 0.02 0.91
C 2.63 -0.34 1.82
H -3.02 -0.52 -0.34
H -1.81 -2.12 -1.53
C 2.94 -1.72 2.03
C 3.39 0.65 2.48
C 1.31 -2.38 0.59
C 2.22 2.34 1.27
C -1.07 0.33 -0.71
H 3.76 2.74 2.73
C -3.31 1.52 -1.15
C -4.04 1.20 -2.46
H 3.74 -1.97 2.72
C -0.34 -0.98 -0.46
H 2.08 3.39 1.01
H -2.60 2.33 -1.29
O -0.43 1.12 -1.69
N 2.36 -2.70 1.43
H 0.80 1.72 -0.16
H -3.96 1.75 -0.31
H 4.15 0.33 3.18
C -0.89 -2.15 -0.95
H -0.73 0.79 -2.55
C -2.55 0.18 -1.03
N -0.40 -3.39 -0.77

## O[C@H](c1cncc2ncc3ccccc3c12)[C@@H]1CCS1, C16H14N2OS

Rotational constants (GHz): 0.458, 0.265, 0.186

34
O[C@H](c1cncc2ncc3ccccc3c12)[C@@H]1CCS1
H 2.03 3.71 2.06
N -1.39 2.47 -2.20
C -0.26 1.25 0.13
C -0.58 3.13 -1.40
H -1.76 -1.14 0.45
H 1.20 -3.67 -2.61
H -0.35 -3.79 -3.49
H -2.33 0.66 -2.49
C 0.89 -0.82 3.13
S -0.66 -3.60 -1.03
C -1.14 0.54 -0.74
H -0.34 4.15 -1.65
H -2.69 -2.17 -1.43
C 0.37 0.78 1.36
C 0.02 -1.80 -2.52
C 0.00 2.59 -0.24
H -0.83 -1.44 -3.09
H 0.55 -1.58 -0.40
C 1.38 3.02 1.52
H 2.49 2.10 3.72
H -0.36 -1.26 1.51
H 0.76 -1.81 3.54
C 0.17 -3.32 -2.65
H 2.22 -0.16 4.70
N 0.82 3.46 0.44
O -2.64 -1.21 -1.39
C -0.32 -1.79 -1.02
C 1.20 1.70 2.05
C 1.86 1.36 3.24
C -1.65 1.19 -1.85
C -1.50 -0.93 -0.59
C 1.71 0.10 3.78
C 0.24 -0.50 1.95
H 0.90 -1.22 -2.79

## CS(=O)(=O)[C@H]1CCC[C@H](Cl)C1, C7H13ClO2S

Rotational constants (GHz): 1.514, 0.531, 0.475

24
CS(=O)(=O)[C@H]1CCC[C@H](Cl)C1
O -2.41 -0.98 1.69
C 1.05 -1.72 -1.01
C 1.35 0.76 -1.31
H -0.00 1.98 -0.15
H 2.61 -0.79 -2.15
C -2.37 1.59 1.38
H 0.72 0.81 -2.20
H 2.74 -0.61 -0.41
H -3.03 1.66 2.24
C 2.04 -0.59 -1.25
Cl 0.01 -1.93 -2.47
C -0.51 -0.11 0.13
C 0.17 -1.47 0.21
S -1.46 0.09 1.63
H 1.56 -2.67 -0.91
H -0.57 -2.26 0.31
H 1.14 1.06 0.82
C 0.50 1.01 -0.06
H 0.82 -1.49 1.09
H -2.96 1.50 0.47
H -1.25 -0.12 -0.68
H -1.69 2.43 1.34
O -0.55 0.30 2.71
H 2.10 1.55 -1.41

## N#CC/C=C/OCc1ccco1, C9H9NO2

Rotational constants (GHz): 1.815, 0.493, 0.447

21
N#CC/C=C/OCc1ccco1
H -0.36 0.64 -2.92
C -1.53 -1.40 1.90
C 0.67 1.10 -1.10
O 0.35 2.15 -0.29
C -1.50 -2.86 1.84
H -0.82 -2.51 -0.51
C 1.50 2.55 0.31
H 2.52 0.06 -1.56
H -1.14 0.34 0.62
H -1.40 0.91 -1.52
C -1.15 -0.74 0.60
C 2.54 1.78 -0.10
C -0.46 0.47 -1.85
H -2.53 -1.10 2.20
H 3.57 1.88 0.21
H -0.85 -1.09 2.69
O -0.49 -0.94 -1.71
C -0.83 -1.43 -0.50
H 1.42 3.38 0.98
C 2.00 0.84 -1.03
N -1.47 -4.02 1.78

## C=Cc1ccc(C#N)o1, C7H5NO

Rotational constants (GHz): 3.826, 1.112, 0.861

14
C=Cc1ccc(C#N)o1
C -1.81 -0.78 0.27
C -0.01 0.54 0.19
H -1.87 1.34 1.00
O 0.35 -0.66 -0.33
H 0.64 2.52 0.66
N -0.56 -3.87 -1.14
C 0.99 1.59 0.24
H 2.60 0.51 -0.59
H 2.95 2.26 -0.10
C 2.25 1.44 -0.17
C -0.64 -2.78 -0.75
C -0.76 -1.46 -0.27
C -1.33 0.52 0.56
H -2.80 -1.18 0.42

## O[C@H]([SiH3])[C@H](O)Cc1cccs1, C7H12O2SSi

Rotational constants (GHz): 2.099, 0.378, 0.361

23
O[C@H]([SiH3])[C@H](O)Cc1cccs1
H -2.74 1.65 2.28
H -0.29 -1.65 2.27
H -1.02 -0.80 -0.69
H -0.69 1.33 0.39
H 0.76 1.13 -4.73
C 0.88 0.63 -3.78
O 0.23 -0.95 2.69
H -2.83 -0.72 2.77
C 1.06 -0.70 -3.54
H 0.34 1.07 2.61
H -1.93 0.81 4.39
C 1.19 -0.99 -2.16
Si -2.05 0.52 2.95
H 1.73 1.02 0.48
H 1.11 -1.44 -4.32
S 0.86 1.53 -2.32
H 1.55 -0.73 0.53
C 1.12 0.19 0.13
C 1.11 0.12 -1.36
C -0.32 0.29 2.22
H 1.35 -1.98 -1.75
O -1.15 -0.69 0.26
C -0.29 0.36 0.70